Calculated enthalpies of isomers (gas phase, 298.15 K):

C7H13NO3 (±0.009 eV)

| isomer | ΔH relative to the lowest isomer listed (eV) |
| --- | --- |
| CC(C)(C)/C=C/OC[N+](=O)[O-] | 0.000 |
| CC(C)(C)/C=C\OC[N+](=O)[O-] | 0.092 |

C6H14N2 (±0.016 eV)

| isomer | ΔH relative to the lowest isomer listed (eV) |
| --- | --- |
| CN[C@H]1CCCCN1 | 0.000 |
| CN[C@H]1CCC[C@@H]1N | 0.013 |
| N[C@H]1CCCCNC1 | 0.054 |
| CNC1CCNCC1 | 0.146 |
| C[C@H]1CN[C@@H]1N(C)C | 1.074 |

C11H26N5O5PS (±0.014 eV)

| isomer | ΔH relative to the lowest isomer listed (eV) |
| --- | --- |
| CN(C/C=N/O)[C@]1(OC[C@H](CN)S(N)(=O)=O)CON(P(C)C)C1 | 0.000 |
| CN(C/C=N\O)[C@]1(OC[C@H](CN)S(N)(=O)=O)CON(P(C)C)C1 | 0.111 |
| CN(C/C=N\O)[C@]1(OC[C@@H](CN)S(N)(=O)=O)CON(P(C)C)C1 | 0.171 |
| CN(C/C=N/O)[C@]1(OC[C@@H](CN)S(N)(=O)=O)CON(P(C)C)C1 | 0.193 |

C6H10F3OP (±0.009 eV)

| isomer | ΔH relative to the lowest isomer listed (eV) |
| --- | --- |
| CP(C)/C=C(\O)CC(F)(F)F | 0.000 |
| CP(C)/C=C(/O)CC(F)(F)F | 0.076 |

C11H11ClS (±0.01 eV)

| isomer | ΔH relative to the lowest isomer listed (eV) |
| --- | --- |
| S[C@H]1C[C@@H]1/C=C/c1ccc(Cl)cc1 | 0.000 |
| S[C@H]1C[C@H]1/C=C/c1ccc(Cl)cc1 | 0.017 |
| S[C@H]1C[C@@H]1/C=C\c1ccc(Cl)cc1 | 0.069 |
| S[C@H]1C[C@H]1/C=C\c1ccc(Cl)cc1 | 0.097 |

C3H7FO2S (±0.014 eV)

| isomer | ΔH relative to the lowest isomer listed (eV) |
| --- | --- |
| OC(O)(CF)CS | 0.000 |
| CS(=O)(=O)CCF | 0.491 |
| C[C@H](F)S(C)(=O)=O | 0.495 |
| C[S@](=O)C[C@H](O)F | 0.641 |
| C[S@](=O)COCF | 1.378 |

C8H12O (±0.018 eV)

| isomer | ΔH relative to the lowest isomer listed (eV) |
| --- | --- |
| CC(C)C1C=COC=C1 | 0.000 |
| CC(=O)C1=C[C@H]1C(C)C | 1.292 |

C13H14F2 (±0.03 eV)

| isomer | ΔH relative to the lowest isomer listed (eV) |
| --- | --- |
| FC(F)[C@H]1CCC=C[C@@H]1c1ccccc1 | 0.000 |
| FC(F)[C@H]1C=CCC[C@@H]1c1ccccc1 | 0.027 |
| Cc1ccc([C@H]2CCC=C2C(F)F)cc1 | 0.121 |
| C=C[C@H]1CCCc2ccc(C(F)F)cc21 | 0.121 |
| FC(F)C1=CCC[C@H]1Cc1ccccc1 | 0.180 |
| FC[C@H]1CCC=C[C@@H]1c1ccc(F)cc1 | 0.341 |
| FC(F)c1c2c(cc3c1CC3)CCCC2 | 0.584 |
| Cc1ccc(/C=C/[C@H]2C[C@@H]2C(F)F)cc1 | 0.931 |
| FC(F)/C(=C/Cc1ccccc1)C1CC1 | 1.252 |